Electron affinities of radicals, computed (gas phase, 298.15 K, from a machine-learned potential, ±1.9 kJ/mol)

| radical | anion | electron affinity (kJ/mol) |
| --- | --- | --- |
| [NH]CC(F)CC(F)F | [NH-]CC(F)CC(F)F | 128 |